**Reaction enthalpies from bond strengths (computed, isolated molecules, 298.15 K, bond dissociation enthalpies in kJ/mol, ±2 kJ/mol)**

O=C(O)Cc1nnno1 + ClCl (chlorine) -> O=C(O)Cl + ClCc1nnno1: ΔH -66.3 kJ/mol
  broken: C-C in O=C(O)Cc1nnno1 341.7, Cl-Cl in ClCl (chlorine) 242.0
  formed: C-Cl in O=C(O)Cl 352.0, C-Cl in ClCc1nnno1 298.0